Calculated tautomers (isolated molecules, 298.15 K, machine-learned potential, ±0.03 eV)

tautomer A: tautomer B; ΔH (A to B) (eV); ΔG (A to B) (eV)
CN(C)C1=CCC(=O)S1: CN(C)c1ccc(O)s1; 0.392; 0.385
COC(O)=c1ccc(=Cc2ccccc2)s1: COC(=O)c1ccc(Cc2ccccc2)s1; -1.503; -1.508
COC(=O)C1C=CC(=Cc2ccccc2)S1: COC(=O)c1ccc(Cc2ccccc2)s1; -0.662; -0.667